# Reaction thermochemistry (calculated, isolated molecules, 298.15 K, from a machine-learned potential, ±3 kJ/mol)

reaction: type, heat of reaction (kJ/mol), ΔG (kJ/mol), log10 K
- NS(=O)(=O)c1ccc(Br)cc1 + Cl (hydrogen chloride) → NS(=O)(=O)c1ccc(Cl)cc1 + Br (hydrogen bromide): exchange of bromine for chlorine, 4, 4, -0.7
- NS(=O)(=O)c1ccc(Br)cc1 + O[N+](=O)[O-] (nitric acid) → NS(=O)(=O)c1ccc(Br)cc1[N+](=O)[O-] + O (water): nitration of the aromatic ring with nitric acid, -96, -87, 15.2
- NS(=O)(=O)c1ccc(CCCC2(F)CCNC2F)cc1 + ClCl (chlorine) → NS(=O)(=O)c1ccc(CC(Cl)CC2(F)CCNC2F)cc1 + Cl (hydrogen chloride): chlorination of a saturated carbon, -120, -115, 20.2
- NS(=O)(=O)c1ccc(CCCC2(F)CCNC2F)cc1 + O[N+](=O)[O-] (nitric acid) → NS(=O)(=O)c1ccc(CCCC2(F)CCNC2F)c([N+](=O)[O-])c1 + O (water): nitration of the aromatic ring with nitric acid, -106, -100, 17.5
- NS(=O)(=O)c1ccc(Cl)cc1 + ClCl (chlorine) → NS(=O)(=O)c1ccc(Cl)cc1Cl + Cl (hydrogen chloride): chlorination of the aromatic ring, -108, -104, 18.2
- NS(=O)(=O)c1ccc(Cl)cc1 + O[N+](=O)[O-] (nitric acid) → NS(=O)(=O)c1ccc(Cl)c([N+](=O)[O-])c1 + O (water): nitration of the aromatic ring with nitric acid, -90, -84, 14.6